Bond lengths and angles of CC(C)OC#COc1ccccc1[C@@H](C)c1cc(N(C)C)n[nH]1 (calculated, isolated molecules, atoms numbered as in the SMILES, hydrogens last)

bond: length (Å)
C1-C2: 1.511
C2-C3: 1.508
C2-O4: 1.464
O4-C5: 1.307
C5#C6: 1.199
C6-O7: 1.322
O7-C8: 1.397
C8:C9: 1.384
C9:C10: 1.390
C10:C11: 1.390
C11:C12: 1.391
C12:C13: 1.394
C13-C14: 1.514
C14-C15: 1.530
C14-C16: 1.504
C16:C17: 1.381
C17:C18: 1.417
C18-N19: 1.390
N19-C20: 1.448
N19-C21: 1.451
C18:N22: 1.331
N22:N23: 1.355
C13:C8: 1.392
N23:C16: 1.345

angle: value (degrees)
C1-C2-C3: 113.4
C1-C2-O4: 109.4
C3-C2-O4: 105.6
C2-O4-C5: 112.7
O4-C5-C6: 176.9
C5-C6-O7: 176.4
C6-O7-C8: 114.8
O7-C8-C9: 120.2
O7-C8-C13: 117.1
C9-C8-C13: 122.6
C8-C9-C10: 119.0
C9-C10-C11: 119.9
C10-C11-C12: 119.9
C11-C12-C13: 121.3